Heats of reaction, calculated (gas phase, 298.15 K, ±3 kJ/mol):

reaction,type,ΔH (kJ/mol),ΔG (kJ/mol),log10 K
O=S(=O)(O)OC(Cl)CBr + hydrogen chloride (Cl) = O=S(=O)(O)OCCBr + chlorine (ClCl),reverse of the chlorination of a saturated carbon,110.9,107.5,-18.8
CC(C)(C)N1C=CCC1=O + hydrogen bromide (Br) = CC(C)(C)N1CC(Br)CC1=O,reverse of the loss of hydrogen bromide,-56.0,-9.8,1.7
CC(O)c1cccc(C(=O)NCBr)c1 = CC(=O)c1cccc(C(=O)NCBr)c1 + hydrogen ([H][H]),reverse of the hydrogenation of the C=O bond,50.6,14.0,-2.5
ethane (CC) + O=CNCOC(=O)CS = CC(=O)NCOC(=O)CS + methane (C),reverse of the exchange of groups with methane,-40.9,-39.1,6.9
CC(=O)OCN + O=C(O)OCF = CC(=O)OCNC(=O)OCF + water (O),reverse of the hydrolysis of the C(=O)-N bond,-35.3,-27.4,4.8
COC(=O)C=[N+]([O-])CCl + hydrogen chloride (Cl) = COC(=O)C=[N+](C)[O-] + chlorine (ClCl),reverse of the chlorination of a saturated carbon,99.0,95.3,-16.7
acetonitrile (CC#N) + CC1C(=O)OCC1c1ccc(F)cc1 = N#CCC1C(=O)OCC1c1ccc(F)cc1 + methane (C),reverse of the exchange of groups with methane,-4.7,3.1,-0.5
CCc1cnc(S(=O)(=O)CCl)cn1 + hydrogen chloride (Cl) = CCc1cnc(S(C)(=O)=O)cn1 + chlorine (ClCl),reverse of the chlorination of a saturated carbon,96.7,93.4,-16.4
NCc1ccc(C(=O)O)cn1 + water (O) = NCc1ccc(C=O)cn1 + hydrogen peroxide (OO),reverse of the oxidation of the C(=O)-H group with hydrogen peroxide,366.4,359.8,-63.0
SN1CCC(OCCl)C1 + hydrogen chloride (Cl) = COC1CCN(S)C1 + chlorine (ClCl),reverse of the chlorination of a saturated carbon,133.8,131.0,-22.9
CC(C)(CCl)c1ccncc1-c1ccccc1 + hydrogen chloride (Cl) = CC(C)(C)c1ccncc1-c1ccccc1 + chlorine (ClCl),reverse of the chlorination of a saturated carbon,124.0,120.0,-21.0
NC(=O)c1ccc2c(C(N)=O)c[nH]c2c1 = N#Cc1ccc2c(C(N)=O)c[nH]c2c1 + water (O),reverse of the addition of water to the C≡N bond,74.9,27.1,-4.7